**Computed enthalpies of homolysis (isolated molecules, 298.15 K, machine-learned potential, ±0.5 kcal/mol)**

O=[N+]([O-])COCBr:

bond: radicals formed | enthalpy of homolysis (kcal/mol)
C-N: O=[N+][O-] + [CH2]OCBr | 58.5
C-Br: [CH2]OC[N+](=O)[O-] + [Br] | 69.8
C-O: [CH2][N+](=O)[O-] + [O]CBr | 85.0
C-O: [O]C[N+](=O)[O-] + [CH2]Br | 86.8
C-H: O=[N+]([O-])[CH]OCBr + [H] | 96.6
C-H: O=[N+]([O-])CO[CH]Br + [H] | 99.0

O=[N+]([O-])COCCO:

C-N: O=[N+][O-] + [CH2]OCCO | 58.7
C-O: [CH2][N+](=O)[O-] + [O]CCO | 86.9
C-C: [CH2]OC[N+](=O)[O-] + [CH2]O | 87.5
C-O: [O]C[N+](=O)[O-] + [CH2]CO | 88.9
C-H: O=[N+]([O-])COC[CH]O + [H] | 94.3
C-H: O=[N+]([O-])[CH]OCCO + [H] | 94.3
C-O: [CH2]COC[N+](=O)[O-] + [OH] | 95.7
C-H: O=[N+]([O-])CO[CH]CO + [H] | 98.9
O-H: [O]CCOC[N+](=O)[O-] + [H] | 107.0

O=[N+]([O-])COCCl:

C-N: O=[N+][O-] + [CH2]OCCl | 58.6
C-Cl: [CH2]OC[N+](=O)[O-] + [Cl] | 84.1
C-O: [CH2][N+](=O)[O-] + [O]CCl | 85.0
C-O: [O]C[N+](=O)[O-] + [CH2]Cl | 86.2
C-H: O=[N+]([O-])[CH]OCCl + [H] | 96.6
C-H: O=[N+]([O-])CO[CH]Cl + [H] | 98.5

O=[N+]([O-])COCF:

C-N: O=[N+][O-] + [CH2]OCF | 58.8
C-O: [CH2][N+](=O)[O-] + [O]CF | 83.3
C-O: [O]C[N+](=O)[O-] + [CH2]F | 94.1
C-H: O=[N+]([O-])[CH]OCF + [H] | 96.6
C-H: O=[N+]([O-])CO[CH]F + [H] | 101.4
C-F: [CH2]OC[N+](=O)[O-] + [F] | 116.8

O=[N+]([O-])COCc1ccccc1:

C-N: O=[N+][O-] + [CH2]OCc1ccccc1 | 59.6
C-O: [O]C[N+](=O)[O-] + [CH2]c1ccccc1 | 75.3
C-H: O=[N+]([O-])CO[CH]c1ccccc1 + [H] | 86.9
C-O: [CH2][N+](=O)[O-] + [O]Cc1ccccc1 | 87.2
C-H: O=[N+]([O-])[CH]OCc1ccccc1 + [H] | 93.3
C-C: [CH2]OC[N+](=O)[O-] + [c]1ccccc1 | 102.2
C-H: O=[N+]([O-])COCc1[c]cccc1 + [H] | 113.0
C-H: O=[N+]([O-])COCc1cc[c]cc1 + [H] | 113.0
C-H: O=[N+]([O-])COCc1c[c]ccc1 + [H] | 113.1

O=[N+]([O-])c1ccc(COCO)cc1:

C-O: [CH2]c1ccc([N+](=O)[O-])cc1 + [O]CO | 71.1
C-N: O=[N+][O-] + OCOCc1cc[c]cc1 | 73.7
C-H: O=[N+]([O-])c1ccc([CH]OCO)cc1 + [H] | 81.9
C-O: [O]Cc1ccc([N+](=O)[O-])cc1 + [CH2]O | 89.6
C-H: O=[N+]([O-])c1ccc(CO[CH]O)cc1 + [H] | 97.3
C-O: [CH2]OCc1ccc([N+](=O)[O-])cc1 + [OH] | 98.3
C-C: O=[N+]([O-])c1cc[c]cc1 + [CH2]OCO | 100.6
O-H: [O]COCc1ccc([N+](=O)[O-])cc1 + [H] | 105.2
C-H: O=[N+]([O-])c1c[c]c(COCO)cc1 + [H] | 113.3
C-H: O=[N+]([O-])c1[c]cc(COCO)cc1 + [H] | 115.5

OB(O)COCc1ccccc1:

C-O: [O]CB(O)O + [CH2]c1ccccc1 | 71.1
C-O: [CH2]B(O)O + [O]Cc1ccccc1 | 81.5
C-H: OB(O)CO[CH]c1ccccc1 + [H] | 84.9
C-H: OB(O)[CH]OCc1ccccc1 + [H] | 88.5
C-C: [CH2]OCB(O)O + [c]1ccccc1 | 99.3
C-B: O[B]O + [CH2]OCc1ccccc1 | 100.9
C-H: OB(O)COCc1c[c]ccc1 + [H] | 112.6
C-H: OB(O)COCc1[c]cccc1 + [H] | 112.7
C-H: OB(O)COCc1cc[c]cc1 + [H] | 112.9
O-H: [O]B(O)COCc1ccccc1 + [H] | 114.7
B-O: [OH] + O[B]COCc1ccccc1 | 150.8

OCCCOCOC(F)(F)F:

C-O: [CH2]CCO + [O]COC(F)(F)F | 88.0
C-C: [CH2]O + [CH2]COCOC(F)(F)F | 88.7
C-C: [CH2]CO + [CH2]OCOC(F)(F)F | 90.4
C-O: [O]CCCO + [CH2]OC(F)(F)F | 91.4
C-O: [OH] + [CH2]CCOCOC(F)(F)F | 95.4
C-H: O[CH]CCOCOC(F)(F)F + [H] | 96.3
C-H: OCC[CH]OCOC(F)(F)F + [H] | 97.0
C-O: [CH2]OCCCO + [O]C(F)(F)F | 99.9
C-H: OCCCO[CH]OC(F)(F)F + [H] | 100.1
C-H: OC[CH]COCOC(F)(F)F + [H] | 100.9
C-O: [O]COCCCO + F[C](F)F | 102.3
O-H: [O]CCCOCOC(F)(F)F + [H] | 105.4
C-F: OCCCOCO[C](F)F + [F] | 128.0